# Calculated acidities (isolated molecules, 298.15 K, ±0.02 eV)

## COc1c[nH]c(C(C)C)n1

ion formed: atom; deprotonation enthalpy (eV)
COc1c[n-]c(C(C)C)n1: N; 15.108

## COc1c[nH]c(C2CC2)n1

COc1c[n-]c(C2CC2)n1: N; 15.090

## COc1c[nH]c(CN)n1

COc1c[n-]c(CN)n1: N; 15.058
COc1c[nH]c(C[NH-])n1: N; 16.477

## COc1c[nH]c(CO)n1

COc1c[n-]c(CO)n1: N; 14.848
COc1c[nH]c(C[O-])n1: O; 15.589

## COc1c[nH]c(Cc2ccccc2)n1

COc1c[n-]c(Cc2ccccc2)n1: N; 15.015

## COc1c[nH]c(NC(C)=O)n1

COc1c[nH]c([N-]C(C)=O)n1: N; 14.797
COc1c[n-]c(NC(C)=O)n1: N; 14.852
[CH2-]C(=O)Nc1nc(OC)c[nH]1: C; 15.605

## COc1c[nH]c(OC(C)=O)n1

COc1c[n-]c(OC(C)=O)n1: N; 14.674
[CH2-]C(=O)Oc1nc(OC)c[nH]1: C; 15.287

## COc1c[nH]c(S(C)(=O)=O)n1

COc1c[n-]c(S(C)(=O)=O)n1: N; 14.401
[CH2-]S(=O)(=O)c1nc(OC)c[nH]1: C; 15.544